Conformers (computed, gas phase, atoms numbered as in the SMILES, hydrogens last, ±0.4 kJ/mol)

C=C[C@@H]1C(=O)N[C@H]1S:

| conformer | shape | ΔE (kJ/mol) |
| --- | --- | --- |
| 1 | C1-C2-C3-C4 -132°; N6-C7-S8-H15 56° | 0.0 |
| 2 | C1-C2-C3-C4 -10°; N6-C7-S8-H15 -85° | 2.8 |
| 3 | C1-C2-C3-C4 -128°; N6-C7-S8-H15 -85° | 2.9 |
| 4 | C1-C2-C3-C4 -9°; N6-C7-S8-H15 -162° | 5.3 |

CO[C@@H]1N[C@H]1C(N)=O:

| conformer | shape | ΔE (kJ/mol) |
| --- | --- | --- |
| 1 | C1-O2-C3-N4 -76°; N4-C5-C6-N7 -161°; C5-C6-N7-H15 -4°; hydrogen bond N4-H···O8 2.30 Å | 0.0 |
| 2 | C1-O2-C3-N4 159°; N4-C5-C6-N7 8°; C5-C6-N7-H15 -15° | 2.8 |
| 3 | C1-O2-C3-N4 -88°; N4-C5-C6-N7 9°; C5-C6-N7-H15 -175° | 5.2 |

CC(=O)Cc1cccnc1O:

| conformer | shape | ΔE (kJ/mol) |
| --- | --- | --- |
| 1 | C1-C2-C4-C5 79°; C2-C4-C5-C6 80°; N9-C10-O11-H20 2° | 0.0 |
| 2 | C1-C2-C4-C5 -52°; C2-C4-C5-C6 -84°; N9-C10-O11-H20 -2° | 0.5 |
| 3 | C1-C2-C4-C5 157°; C2-C4-C5-C6 108°; N9-C10-O11-H20 -2° | 0.9 |
| 4 | C1-C2-C4-C5 -29°; C2-C4-C5-C6 116°; N9-C10-O11-H20 1° | 2.2 |